# Calculated reaction enthalpies from bond strengths (gas phase, 298.15 K, bond dissociation enthalpies in kcal/mol, from a machine-learned potential, ±0.4 kcal/mol)

CC(=O)C(Cl)Cl + [H][H] -> O=CC(Cl)Cl + C
Broken: C-C in CC(=O)C(Cl)Cl 88.5, H-H in [H][H] 104.1
Formed: C-H in O=CC(Cl)Cl 92.8, C-H in C 104.7
ΔH = 192.6 - 197.5 = -4.9 kcal/mol